Computed positions (Å) and forces (eV/Å, ±0.009), a distorted molecule. Atoms in the order of the SMILES, hydrogens last

O=C(O)N(S)CO

Energy above the relaxed shape: 7.741 eV

atom	x (Å)	y (Å)	z (Å)	Fx (eV/Å)	Fy (eV/Å)	Fz (eV/Å)
O1	-1.273	-1.255	-0.055	-0.881	-0.930	3.102
C2	-0.401	-0.757	-0.710	-5.009	-2.718	0.176
O3	-0.500	-0.942	-1.964	6.801	7.117	-2.923
N4	0.562	-0.042	-0.304	5.440	6.809	3.500
S5	1.215	1.140	-1.408	15.103	-21.867	-0.257
C6	0.713	0.356	1.202	-20.064	-10.623	-6.324
O7	-0.637	1.276	1.601	6.378	0.602	-0.747
H8	-0.991	-1.603	-2.141	-5.738	-7.044	-1.601
H9	0.703	1.987	-1.434	-14.272	20.691	0.531
H10	1.393	0.788	1.437	14.643	9.471	4.282
H11	0.535	-0.662	1.624	0.334	1.256	0.465
H12	-1.270	0.633	1.564	-2.734	-2.762	-0.207